Distorted molecules, computed forces (hartree/bohr, ±0.00018) and positions (bohr). Atoms in the order of the SMILES, hydrogens last

CC(=O)C/C=C\C(=O)OCCCO:

Energy above the relaxed shape: 0.0777 hartree

atom Fx Fy Fz x y z
C1 0.0148 0.0339 -0.0035 6.977 -4.708 2.347
C2 -0.0251 0.0737 0.0103 4.428 -5.502 1.529
O3 -0.0210 -0.0680 0.0032 3.644 -7.528 1.951
C4 0.0490 0.0096 -0.0411 2.614 -3.358 0.548
C5 -0.0561 0.0313 -0.0207 -0.022 -4.171 -0.036
C6 0.1538 -0.0836 0.0691 -2.035 -2.619 -1.084
C7 -0.0617 -0.0133 -0.0171 -1.528 -0.088 -1.553
O8 0.0851 0.0475 0.0089 0.343 1.032 -1.322
O9 -0.0411 0.0398 -0.0252 -3.674 0.854 -2.342
C10 0.0146 0.0244 0.0853 -3.763 3.423 -3.214
C11 0.0294 -0.0623 -0.0266 -4.654 5.311 -0.950
C12 0.0528 0.0494 -0.0186 -2.938 5.113 1.294
O13 -0.0590 0.0263 0.0336 -0.240 5.952 0.647
H14 -0.0034 -0.0128 0.0201 7.950 -3.695 0.745
H15 -0.0022 -0.0094 -0.0186 6.836 -3.354 3.982
H16 0.0114 -0.0067 -0.0040 7.929 -6.346 3.066
H17 -0.0013 -0.0125 -0.0061 2.727 -1.650 1.767
H18 -0.0331 -0.0094 0.0366 3.768 -2.691 -1.312
H19 0.0057 0.0113 -0.0066 -0.531 -6.123 0.506
H20 -0.0758 -0.0281 -0.0133 -3.658 -3.516 -1.288
H21 0.0237 -0.0011 -0.0088 -1.978 4.114 -3.774
H22 -0.0412 -0.0011 -0.0442 -4.994 3.501 -4.673
H23 -0.0023 0.0274 -0.0058 -4.851 7.115 -1.742
H24 -0.0320 -0.0026 0.0040 -6.366 4.543 -0.292
H25 -0.0022 -0.0151 0.0118 -2.837 3.227 1.965
H26 0.0059 -0.0145 -0.0044 -3.545 6.506 2.735
H27 0.0113 -0.0342 -0.0181 0.551 4.665 -0.238

BrCC=C=CCc1ccccc1:

Energy above the relaxed shape: 0.0120 hartree

atom Fx Fy Fz x y z
Br1 0.0030 0.0009 -0.0077 3.028 5.513 -4.993
C2 -0.0372 -0.0408 -0.0022 2.130 6.321 -1.530
C3 -0.0022 -0.0203 0.0144 3.823 5.022 0.231
C4 -0.0051 0.0058 -0.0029 3.136 3.027 1.547
C5 -0.0051 -0.0074 0.0094 2.255 1.039 2.713
C6 0.0083 0.0053 -0.0340 2.361 -1.590 1.598
C7 -0.0191 -0.0139 0.0347 -0.142 -2.445 0.522
C8 -0.0166 0.0129 -0.0341 -1.638 -4.172 1.917
C9 0.0233 -0.0061 0.0189 -4.057 -4.816 1.005
C10 -0.0103 0.0033 -0.0090 -4.984 -3.816 -1.197
C11 0.0360 0.0082 0.0142 -3.609 -2.077 -2.527
C12 0.0157 0.0175 -0.0220 -1.214 -1.401 -1.612
H13 -0.0007 0.0358 -0.0006 2.259 8.268 -1.335
H14 0.0259 0.0122 0.0005 0.114 5.620 -1.350
H15 0.0143 0.0076 -0.0007 5.709 5.678 0.429
H16 0.0049 0.0024 -0.0095 1.322 1.205 4.565
H17 -0.0046 0.0045 0.0091 3.737 -1.630 0.016
H18 0.0019 -0.0073 0.0130 3.040 -2.951 2.927
H19 0.0093 -0.0057 0.0148 -1.013 -5.012 3.617
H20 -0.0065 -0.0040 0.0025 -5.117 -6.177 2.064
H21 -0.0123 -0.0076 0.0015 -6.782 -4.308 -1.953
H22 -0.0092 0.0050 -0.0138 -4.236 -1.228 -4.222
H23 -0.0136 -0.0081 0.0035 -0.004 -0.023 -2.633

CC(=O)O/C=C/C(=O)OCC=O:

Energy above the relaxed shape: 0.3227 hartree

atom Fx Fy Fz x y z
C1 -0.0265 -0.0438 -0.0877 -5.859 -4.383 -4.027
C2 0.0108 0.0036 -0.0142 -3.585 -4.279 -2.645
O3 0.0341 -0.0164 0.0248 -2.498 -6.119 -2.039
O4 -0.1074 -0.0441 -0.0573 -2.818 -1.813 -2.177
C5 0.1130 0.2153 0.0413 -0.852 -1.573 -0.967
C6 -0.0623 -0.1839 -0.0257 0.030 1.227 -0.778
C7 -0.0186 -0.1770 0.0021 2.177 1.706 0.578
O8 0.0536 -0.0917 0.0218 3.470 0.200 1.622
O9 0.0938 0.3031 0.0260 2.516 3.822 0.942
C10 -0.3428 0.2329 0.0048 5.216 4.424 2.482
C11 -0.1261 -0.0231 0.2088 4.255 4.295 4.870
O12 0.1442 0.0225 -0.0804 1.768 3.919 5.930
H13 0.0264 -0.0085 0.0129 -6.479 -6.273 -4.672
H14 -0.0646 0.0359 0.0477 -7.347 -4.147 -2.904
H15 0.0086 0.0292 0.0077 -6.102 -3.595 -5.901
H16 0.0341 -0.0565 0.0217 0.328 -2.929 -0.373
H17 -0.0355 0.0425 -0.0202 -1.219 2.556 -1.330
H18 0.2705 -0.1829 -0.1037 6.488 3.590 2.019
H19 0.0098 -0.0516 0.0029 5.204 6.670 2.067
H20 -0.0150 -0.0054 -0.0333 5.590 4.654 6.574

NCN[C@H](C(=O)O)[C@@H]1CO1:

Energy above the relaxed shape: 0.0099 hartree

atom Fx Fy Fz x y z
N1 0.0046 0.0137 -0.0013 4.327 -1.005 2.141
C2 0.0325 0.0185 0.0067 2.331 0.948 2.533
N3 -0.0094 -0.0255 0.0113 0.878 1.213 0.267
C4 -0.0052 0.0198 -0.0380 -1.241 -0.610 0.220
C5 0.0114 0.0119 0.0136 -0.718 -3.152 -1.041
O6 -0.0271 -0.0095 -0.0170 -2.301 -4.263 -2.181
O7 0.0270 -0.0062 0.0097 1.505 -4.132 -0.676
C8 -0.0166 0.0178 -0.0167 -3.395 0.583 -1.264
C9 -0.0106 -0.0205 0.0186 -2.958 2.239 -3.536
O10 0.0002 -0.0121 -0.0073 -3.556 3.327 -1.092
H11 -0.0161 -0.0071 0.0110 5.753 -0.281 1.004
H12 -0.0002 -0.0007 -0.0041 5.113 -1.442 3.839
H13 -0.0093 -0.0187 0.0003 3.217 2.850 2.912
H14 0.0020 0.0019 -0.0060 1.240 0.362 4.214
H15 -0.0060 0.0042 -0.0023 0.122 2.959 0.246
H16 -0.0012 0.0003 0.0208 -1.991 -1.072 2.039
H17 -0.0015 -0.0027 -0.0078 2.600 -3.089 0.474
H18 0.0188 0.0104 -0.0019 -5.249 -0.403 -1.116
H19 -0.0029 0.0025 0.0010 -1.026 2.497 -4.174
H20 0.0095 0.0018 0.0094 -4.469 2.344 -4.962

C=CC(=C)CC(=O)O:

Energy above the relaxed shape: 0.0268 hartree

atom Fx Fy Fz x y z
C1 -0.0422 -0.0163 0.0650 1.253 2.422 -3.045
C2 0.0555 -0.0223 -0.0549 -0.372 2.763 -0.932
C3 -0.0092 0.0373 0.0003 -1.428 0.597 0.469
C4 -0.0152 -0.0470 0.0187 -2.981 1.261 2.380
C5 0.0179 0.0482 -0.0271 -0.886 -2.129 -0.247
C6 0.0502 -0.0101 -0.0267 1.759 -2.810 0.307
O7 -0.0285 0.0158 0.0469 3.185 -3.689 -1.347
O8 -0.0233 -0.0106 -0.0321 2.606 -2.261 2.714
H9 0.0086 0.0197 -0.0121 2.100 3.983 -3.915
H10 -0.0074 0.0095 0.0004 1.876 0.530 -3.621
H11 -0.0049 -0.0110 -0.0047 -0.640 4.683 -0.194
H12 0.0118 0.0367 -0.0124 -3.882 -0.414 3.455
H13 0.0033 -0.0144 -0.0046 -3.403 3.223 2.927
H14 -0.0328 -0.0342 0.0259 -2.091 -3.201 0.812
H15 -0.0031 0.0008 0.0099 -1.131 -2.452 -2.287
H16 0.0192 -0.0019 0.0077 4.223 -3.042 2.641

CC(=O)OC(=S)CCC#N:

Energy above the relaxed shape: 0.1279 hartree

atom Fx Fy Fz x y z
C1 -0.1227 0.1122 -0.1143 -3.046 -3.042 -2.038
C2 -0.0917 -0.0665 0.0083 -0.566 -2.013 -1.820
O3 0.1132 0.0386 -0.1154 0.957 -1.933 -3.318
O4 0.0916 0.0282 0.1846 -0.275 -2.226 0.496
C5 -0.0250 -0.0186 -0.0263 2.192 -1.272 1.662
S6 -0.0303 0.0196 -0.0233 3.988 -2.994 3.519
C7 0.1101 -0.0434 0.0843 2.592 1.440 0.766
C8 -0.0428 0.0793 -0.0989 1.064 3.300 2.048
C9 -0.0452 -0.0210 0.0061 -1.517 3.427 0.720
N10 0.0611 0.0168 0.0165 -3.605 3.058 -0.030
H11 -0.0083 -0.0692 0.0462 -3.645 -4.490 -1.021
H12 0.0140 -0.0074 0.0275 -3.660 -3.207 -4.109
H13 0.0417 -0.0337 -0.0088 -4.615 -1.430 -1.451
H14 -0.0485 0.0009 -0.0345 4.708 1.685 1.775
H15 -0.0023 0.0001 -0.0322 2.813 1.656 -1.175
H16 -0.0081 -0.0140 0.0732 0.776 3.238 3.911
H17 -0.0067 -0.0220 0.0070 1.895 5.238 1.635